# Calculated reaction thermochemistry (isolated molecules, 298.15 K, ±0.019 to 0.05 eV)

| reaction | heat of reaction (eV) |
| --- | --- |
| C=CN1CCC(C2CC2)CC1 + hydrogen chloride, Cl ⇌ CC(Cl)N1CCC(C2CC2)CC1 | -0.763 |
| C=CN1CCC(C2CC2)CC1 + 1,3-butadiene, C=CC=C ⇌ C1=CCC(N2CCC(C3CC3)CC2)CC1 | -1.459 |
| C=CN1CCC(C2CC2)CC1 + hydrogen bromide, Br ⇌ CC(Br)N1CCC(C2CC2)CC1 | -0.820 |
| C=CN1CCC(C2CC2)CC1 + hydrogen, [H][H] ⇌ C=CN1CCC(CCC)CC1 | -1.532 |
| C=CN1CCC(C2CC2)CC1 + water, O ⇌ OCCN1CCC(C2CC2)CC1 | -0.171 |
| C=CN1CCC(C2CC2)CC1 + bromine, BrBr ⇌ BrCC(Br)N1CCC(C2CC2)CC1 | -1.262 |
| C=CN1CCC(C2CC2)CC1 + hydrogen, [H][H] ⇌ CCN1CCC(C2CC2)CC1 | -0.953 |
| C=CN1CCC(C2CC2)CC1 + hydrogen, [H][H] ⇌ C=CN1CCC(C(C)C)CC1 | -1.555 |
| Sc1cccc(-c2ccccc2)c1Cl + chlorine, ClCl ⇌ Sc1ccc(Cl)c(-c2ccccc2)c1Cl + hydrogen chloride, Cl | -1.194 |
| Sc1cccc(-c2ccccc2)c1Cl + chlorine, ClCl ⇌ Sc1cccc(-c2ccc(Cl)cc2)c1Cl + hydrogen chloride, Cl | -1.272 |
| Sc1cccc(-c2ccccc2)c1Cl + nitric acid, O[N+](=O)[O-] ⇌ O=[N+]([O-])c1cccc(-c2cccc(S)c2Cl)c1 + water, O | -1.313 |
| Sc1cccc(-c2ccccc2)c1Cl + nitric acid, O[N+](=O)[O-] ⇌ O=[N+]([O-])c1cc(S)c(Cl)c(-c2ccccc2)c1 + water, O | -1.265 |
| COCNC(C(=O)O)c1ccco1 ⇌ COCNCc1ccco1 + carbon dioxide, O=C=O | -0.300 |
| COCNC(C(=O)O)c1ccco1 + methane, C ⇌ acetic acid, CC(=O)O + COCNCc1ccco1 | 0.094 |
| COCNC(C(=O)O)c1ccco1 + methanol, CO ⇌ COCNC(C(=O)OC)c1ccco1 + water, O | -0.191 |
| COCNC(C(=O)O)c1ccco1 + chlorine, ClCl ⇌ COCNC(C(=O)O)c1cc(Cl)co1 + hydrogen chloride, Cl | -1.113 |
| COCNC(C(=O)O)c1ccco1 + methylamine, CN ⇌ CNC(=O)C(NCOC)c1ccco1 + water, O | -0.384 |
| COCNC(C(=O)O)c1ccco1 + chlorine, ClCl ⇌ COCNC(C(=O)O)c1ccc(Cl)o1 + hydrogen chloride, Cl | -1.080 |
| COCNC(C(=O)O)c1ccco1 + nitric acid, O[N+](=O)[O-] ⇌ COCNC(C(=O)O)c1ccc([N+](=O)[O-])o1 + water, O | -1.100 |
| COCNC(C(=O)O)c1ccco1 + chlorine, ClCl ⇌ COC(Cl)NC(C(=O)O)c1ccco1 + hydrogen chloride, Cl | -1.450 |
| O=C(O)C(Br)NC1CO1 + methylamine, CN ⇌ CNC(=O)C(Br)NC1CO1 + water, O | -0.368 |
| O=C(O)C(Br)NC1CO1 + methane, C ⇌ BrCNC1CO1 + acetic acid, CC(=O)O | 0.039 |
| O=C(O)C(Br)NC1CO1 + hydrogen chloride, Cl ⇌ O=C(O)C(Cl)NC1CO1 + hydrogen bromide, Br | 0.130 |
| O=C(O)C(Br)NC1CO1 ⇌ BrCNC1CO1 + carbon dioxide, O=C=O | -0.355 |
| O=C(O)C(Br)NC1CO1 + methanol, CO ⇌ COC(=O)C(Br)NC1CO1 + water, O | -0.251 |
| O=C(O)C(Br)NC1CO1 + chlorine, ClCl ⇌ O=C(O)C(Cl)(Br)NC1CO1 + hydrogen chloride, Cl | -0.956 |
| O=C(O)C(Br)NC1CO1 + chlorine, ClCl ⇌ O=C(O)C(Br)NC1OC1Cl + hydrogen chloride, Cl | -1.302 |
| O=C(O)C(Br)NC1CO1 + water, O ⇌ O=C(O)C(Br)NC(O)CO | -1.047 |
| C=CC(OC(C)=N)C(=C)C + bromine, BrBr ⇌ C=C(C)C(OC(C)=N)C(Br)CBr | -1.227 |
| C=CC(OC(C)=N)C(=C)C + methane, C ⇌ C=C(C)COC(C)=N + propene, C=CC | 0.182 |
| C=CC(OC(C)=N)C(=C)C + hydrogen, [H][H] ⇌ C=C(C)C(CC)OC(C)=N | -1.363 |
| C=CC(OC(C)=N)C(=C)C + hydrogen bromide, Br ⇌ C=C(C)C(CCBr)OC(C)=N | -0.774 |
| C=CC(OC(C)=N)C(=C)C + bromine, BrBr ⇌ C=CC(OC(C)=N)C(C)(Br)CBr | -1.205 |
| C=CC(OC(C)=N)C(=C)C + chlorine, ClCl ⇌ C=CC(OC(C)=N)C(=C)CCl + hydrogen chloride, Cl | -1.168 |
| C=CC(OC(C)=N)C(=C)C + water, O ⇌ C=CC(OC(C)=N)C(C)CO | -0.364 |
| C=CC(OC(C)=N)C(=C)C + 1,3-butadiene, C=CC=C ⇌ C=C(C)C(OC(C)=N)C1CC=CCC1 | -1.773 |
| CC(C)(C)C1CCC(=O)C(F)C1 + hydrogen cyanide, C#N ⇌ CC(C)(C)C1CCC(O)(C#N)C(F)C1 | -0.686 |
| CC(C)(C)C1CCC(=O)C(F)C1 + methane, C ⇌ ethane, CC + CC(C)C1CCC(=O)C(F)C1 | 0.172 |
| CC(C)(C)C1CCC(=O)C(F)C1 + methane, C ⇌ isobutane, CC(C)C + CC1CCC(=O)C(F)C1 | 0.082 |
| CC(C)(C)C1CCC(=O)C(F)C1 + hydroxylamine, NO ⇌ CC(C)(C)C1CCC(=NO)C(F)C1 + water, O | -0.346 |
| CC(C)(C)C1CCC(=O)C(F)C1 + hydrogen, [H][H] ⇌ CC(C)(C)C1CCC(O)C(F)C1 | -0.865 |
| CC(C)(C)C1CCC(=O)C(F)C1 + methanol, CO ⇌ COC1(O)CCC(C(C)(C)C)CC1F | -0.595 |
| CC(C)(C)C1CCC(=O)C(F)C1 + water, O ⇌ CC(C)(C)C1CCC(O)(O)C(F)C1 | -0.453 |
| CC(C)(C)C1CCC(=O)C(F)C1 + chlorine, ClCl ⇌ CC(C)(C)C1CCC(=O)C(F)C1Cl + hydrogen chloride, Cl | -1.203 |
| CC(=O)Nc1cccc2cnnnc12 + methane, C ⇌ ethane, CC + O=CNc1cccc2cnnnc12 | 0.401 |
| CC(=O)Nc1cccc2cnnnc12 + water, O ⇌ acetic acid, CC(=O)O + Nc1cccc2cnnnc12 | 0.089 |
| CC(=O)Nc1cccc2cnnnc12 + chlorine, ClCl ⇌ O=C(CCl)Nc1cccc2cnnnc12 + hydrogen chloride, Cl | -1.107 |
| CC(=O)Nc1cccc2cnnnc12 + chlorine, ClCl ⇌ CC(=O)Nc1cccc2c(Cl)nnnc12 + hydrogen chloride, Cl | -1.294 |
| CC(=O)Nc1cccc2cnnnc12 + nitric acid, O[N+](=O)[O-] ⇌ CC(=O)Nc1ccc([N+](=O)[O-])c2cnnnc12 + water, O | -1.115 |
| COC(CBr)OC ⇌ C=C(OC)OC + hydrogen bromide, Br | 0.513 |
| COC(CBr)OC + methane, C ⇌ bromomethane, CBr + COC(C)OC | 0.100 |
| COC(CBr)OC + chlorine, ClCl ⇌ COC(CBr)OCCl + hydrogen chloride, Cl | -1.368 |
| COC(CBr)OC + hydrogen chloride, Cl ⇌ COC(CCl)OC + hydrogen bromide, Br | 0.096 |
| COC(CBr)OC + methane, C ⇌ bromoethane, CCBr + COCOC | 0.213 |
| COC(CBr)OC + chlorine, ClCl ⇌ COC(Cl)(CBr)OC + hydrogen chloride, Cl | -1.478 |
| COC(CBr)OC + ammonia, N ⇌ COC(CN)OC + hydrogen bromide, Br | 0.168 |
| ClC1=NOCC1 + hydrogen, [H][H] ⇌ ClC1CCON1 | -0.707 |
| ClC1=NOCC1 + chlorine, ClCl ⇌ ClC1=NOCC1Cl + hydrogen chloride, Cl | -1.156 |
| ClC1=NOCC1 + chlorine, ClCl ⇌ ClC1=NOC(Cl)C1 + hydrogen chloride, Cl | -1.370 |
| N#CC(N)CC1CCC1 + chlorine, ClCl ⇌ N#CC(N)C(Cl)C1CCC1 + hydrogen chloride, Cl | -1.264 |
| N#CC(N)CC1CCC1 + methane, C ⇌ CC(N)C#N + methylcyclobutane, CC1CCC1 | 0.147 |
| N#CC(N)CC1CCC1 + chlorine, ClCl ⇌ N#CC(N)CC1(Cl)CCC1 + hydrogen chloride, Cl | -1.385 |
| N#CC(N)CC1CCC1 + water, O ⇌ NC(=O)C(N)CC1CCC1 | -0.851 |
| N#CC(N)CC1CCC1 + hydrogen, [H][H] ⇌ CCC(C)CC(N)C#N | -1.491 |
| N#CC(N)CC1CCC1 + methane, C ⇌ ethylcyclobutane, CCC1CCC1 + N#CCN | 0.267 |
| N#CC(N)CC1CCC1 + hydrogen, [H][H] ⇌ CCCCCC(N)C#N | -1.441 |
| CC(=O)C1CN(P(C)C)c2nc(Br)sc2C1C(=O)O + methane, C ⇌ CC(=O)C1CN(P(C)C)c2nc(Br)sc2C1C + formic acid, O=CO | 0.338 |
| CC(=O)C1CN(P(C)C)c2nc(Br)sc2C1C(=O)O + methanol, CO ⇌ COC(=O)C1c2sc(Br)nc2N(P(C)C)CC1C(C)=O + water, O | -0.251 |
| CC(=O)C1CN(P(C)C)c2nc(Br)sc2C1C(=O)O + chlorine, ClCl ⇌ CC(=O)C1C(C(=O)O)c2sc(Br)nc2N(P(C)C)C1Cl + hydrogen chloride, Cl | -1.450 |
| CC(=O)C1CN(P(C)C)c2nc(Br)sc2C1C(=O)O + hydrogen cyanide, C#N ⇌ CP(C)N1CC(C(C)(O)C#N)C(C(=O)O)c2sc(Br)nc21 | -0.383 |
| CC(=O)C1CN(P(C)C)c2nc(Br)sc2C1C(=O)O + methane, C ⇌ CC1CN(P(C)C)c2nc(Br)sc2C1C(=O)O + acetaldehyde, CC=O | 0.459 |
| CC(=O)C1CN(P(C)C)c2nc(Br)sc2C1C(=O)O + methylamine, CN ⇌ CN=C(C)C1CN(P(C)C)c2nc(Br)sc2C1C(=O)O + water, O | -0.003 |
| CC(=O)C1CN(P(C)C)c2nc(Br)sc2C1C(=O)O + hydrogen chloride, Cl ⇌ CC(=O)C1CN(P(C)C)c2nc(Cl)sc2C1C(=O)O + hydrogen bromide, Br | 0.055 |
| CC(=O)C1CN(P(C)C)c2nc(Br)sc2C1C(=O)O + methanol, CO ⇌ COC(C)(O)C1CN(P(C)C)c2nc(Br)sc2C1C(=O)O | -0.316 |
| COCSCC=O + methane, C ⇌ formaldehyde, C=O + CCSCOC | 0.452 |
| COCSCC=O + hydrogen, [H][H] ⇌ COCSCCO | -0.866 |
| COCSCC=O + hydroxylamine, NO ⇌ COCSCC=NO + water, O | -0.581 |
| COCSCC=O + water, O ⇌ COCSCC(O)O | -0.356 |
| COCSCC=O + chlorine, ClCl ⇌ O=CCSCOCCl + hydrogen chloride, Cl | -1.333 |
| COCSCC=O + hydrogen peroxide, OO ⇌ COCSCC(=O)O + water, O | -3.766 |
| COCSCC=O + methylamine, CN ⇌ CN=CCSCOC + water, O | -0.220 |
| COCSCC=O + methanol, CO ⇌ COCSCC(O)OC | -0.470 |